Calculated positions (nm), molecules relaxed and distorted. Atoms in the order of the SMILES, hydrogens last

# O=C(/C=C\B(O)O)CC1CC1

Relaxed:
O1: at (0.1526, -0.0146, -0.0334)
C2: at (0.0369, 0.0036, -0.0671)
C3: at (-0.0166, 0.1417, -0.0778)
C4: at (0.0623, 0.2446, -0.0439)
B5: at (0.2107, 0.2271, 0.0074)
O6: at (0.3189, 0.2328, -0.0761)
O7: at (0.2322, 0.2282, 0.1416)
C8: at (-0.0570, -0.1108, -0.0950)
C9: at (-0.1578, -0.1239, 0.0170)
C10: at (-0.2095, -0.2602, 0.0528)
C11: at (-0.1140, -0.1890, 0.1449)
H12: at (-0.1185, 0.1551, -0.1120)
H13: at (0.0211, 0.3447, -0.0517)
H14: at (0.2956, 0.2258, -0.1686)
H15: at (0.3256, 0.2199, 0.1618)
H16: at (-0.1082, -0.0938, -0.1900)
H17: at (0.0022, -0.2020, -0.1029)
H18: at (-0.2277, -0.0419, 0.0264)
H19: at (-0.3126, -0.2688, 0.0835)
H20: at (-0.1716, -0.3440, -0.0039)
H21: at (-0.0121, -0.2248, 0.1491)
H22: at (-0.1525, -0.1501, 0.2377)

30.4 kJ/mol higher:
O1: at (0.1541, -0.0160, -0.0304)
C2: at (0.0402, 0.0041, -0.0702)
C3: at (-0.0133, 0.1428, -0.0726)
C4: at (0.0641, 0.2457, -0.0429)
B5: at (0.2098, 0.2251, 0.0064)
O6: at (0.3178, 0.2342, -0.0730)
O7: at (0.2319, 0.2267, 0.1434)
C8: at (-0.0554, -0.1132, -0.0945)
C9: at (-0.1595, -0.1256, 0.0169)
C10: at (-0.2070, -0.2611, 0.0515)
C11: at (-0.1134, -0.1909, 0.1433)
H12: at (-0.1195, 0.1569, -0.1159)
H13: at (0.0197, 0.3457, -0.0470)
H14: at (0.2969, 0.2259, -0.1644)
H15: at (0.3261, 0.2172, 0.1607)
H16: at (-0.1056, -0.0933, -0.1882)
H17: at (0.0001, -0.2045, -0.1038)
H18: at (-0.2259, -0.0405, 0.0250)
H19: at (-0.3120, -0.2676, 0.0865)
H20: at (-0.1695, -0.3421, -0.0042)
H21: at (-0.0126, -0.2256, 0.1473)
H22: at (-0.1495, -0.1476, 0.2381)

# C[C@H](C(=O)O)[S@@](C)=O

Relaxed:
C1: at (-0.0810, 0.0581, 0.1548)
C2: at (-0.0898, -0.0012, 0.0155)
C3: at (-0.0425, -0.1464, 0.0099)
O4: at (-0.0202, -0.2089, 0.1100)
O5: at (-0.0296, -0.1991, -0.1115)
S6: at (-0.0045, 0.1031, -0.1071)
C7: at (0.1647, 0.0718, -0.0567)
O8: at (-0.0229, 0.0324, -0.2381)
H9: at (-0.1067, 0.1639, 0.1534)
H10: at (0.0187, 0.0455, 0.1963)
H11: at (-0.1500, 0.0061, 0.2206)
H12: at (-0.1926, 0.0018, -0.0218)
H13: at (-0.0369, -0.1285, -0.1800)
H14: at (0.2274, 0.1230, -0.1293)
H15: at (0.1811, 0.1136, 0.0424)
H16: at (0.1848, -0.0352, -0.0585)

74.8 kJ/mol higher:
C1: at (-0.0788, 0.0595, 0.1508)
C2: at (-0.0915, -0.0070, 0.0202)
C3: at (-0.0465, -0.1456, 0.0100)
O4: at (-0.0246, -0.2039, 0.1155)
O5: at (-0.0317, -0.1970, -0.1143)
S6: at (-0.0032, 0.0923, -0.1094)
C7: at (0.1672, 0.0733, -0.0550)
O8: at (-0.0239, 0.0320, -0.2405)
H9: at (-0.1037, 0.1603, 0.1591)
H10: at (0.0236, 0.0511, 0.2009)
H11: at (-0.1486, 0.0002, 0.2167)
H12: at (-0.1897, 0.0008, -0.0245)
H13: at (-0.0367, -0.1292, -0.1811)
H14: at (0.2252, 0.1235, -0.1281)
H15: at (0.1833, 0.1078, 0.0403)
H16: at (0.1833, -0.0404, -0.0602)

# CC#Cc1cccnc1O

Relaxed:
C1: at (-0.3100, -0.0530, -0.2061)
C2: at (-0.1870, -0.0327, -0.1304)
C3: at (-0.0858, -0.0159, -0.0667)
C4: at (0.0338, 0.0037, 0.0083)
C5: at (0.1594, 0.0057, -0.0513)
C6: at (0.2729, 0.0254, 0.0266)
C7: at (0.2567, 0.0428, 0.1629)
N8: at (0.1369, 0.0414, 0.2231)
C9: at (0.0302, 0.0225, 0.1478)
O10: at (-0.0894, 0.0213, 0.2092)
H11: at (-0.3407, 0.0393, -0.2549)
H12: at (-0.2961, -0.1291, -0.2827)
H13: at (-0.3903, -0.0850, -0.1401)
H14: at (0.1668, -0.0083, -0.1582)
H15: at (0.3714, 0.0274, -0.0175)
H16: at (0.3418, 0.0586, 0.2276)
H17: at (-0.0709, 0.0355, 0.3027)

312.2 kJ/mol higher:
C1: at (-0.3052, -0.0580, -0.2064)
C2: at (-0.1897, -0.0292, -0.1225)
C3: at (-0.0857, -0.0233, -0.0698)
C4: at (0.0387, 0.0057, 0.0084)
C5: at (0.1577, 0.0076, -0.0449)
C6: at (0.2771, 0.0220, 0.0270)
C7: at (0.2562, 0.0620, 0.1731)
N8: at (0.1393, 0.0677, 0.2165)
C9: at (0.0185, 0.0262, 0.1452)
O10: at (-0.0800, 0.0330, 0.2095)
H11: at (-0.3291, 0.0409, -0.2673)
H12: at (-0.2971, -0.1396, -0.2774)
H13: at (-0.4004, -0.0940, -0.1448)
H14: at (0.1576, 0.0111, -0.1475)
H15: at (0.3826, 0.0223, -0.0211)
H16: at (0.3487, 0.0788, 0.2359)
H17: at (-0.0688, 0.0276, 0.3174)

# C/N=C(/C#N)Cc1ccc(Cl)cc1

193.9 kJ/mol higher:
C1: at (-0.0341, 0.1278, 0.2608)
N2: at (-0.0150, 0.2228, 0.1526)
C3: at (-0.0610, 0.1944, 0.0375)
C4: at (-0.0349, 0.2904, -0.0683)
N5: at (-0.0177, 0.3608, -0.1586)
C6: at (-0.1168, 0.0808, -0.0313)
C7: at (-0.0379, -0.0373, -0.0502)
C8: at (0.0344, -0.0232, -0.1688)
C9: at (0.1265, -0.1193, -0.2079)
C10: at (0.1462, -0.2310, -0.1276)
Cl11: at (0.2610, -0.3512, -0.1755)
C12: at (0.0749, -0.2478, -0.0098)
C13: at (-0.0167, -0.1504, 0.0283)
H14: at (0.0341, 0.0435, 0.2476)
H15: at (-0.1359, 0.0889, 0.2659)
H16: at (-0.0103, 0.1768, 0.3546)
H17: at (-0.2015, 0.0960, -0.0891)
H18: at (-0.1968, 0.0330, 0.0752)
H19: at (0.0190, 0.0638, -0.2314)
H20: at (0.1826, -0.1084, -0.2995)
H21: at (0.0910, -0.3357, 0.0509)
H22: at (-0.0727, -0.1634, 0.1200)

Relaxed:
C1: at (-0.0341, 0.1278, 0.2608)
N2: at (-0.0150, 0.2228, 0.1526)
C3: at (-0.0610, 0.1944, 0.0375)
C4: at (-0.0349, 0.2904, -0.0683)
N5: at (-0.0177, 0.3608, -0.1586)
C6: at (-0.1353, 0.0697, -0.0067)
C7: at (-0.0379, -0.0373, -0.0502)
C8: at (0.0344, -0.0232, -0.1688)
C9: at (0.1265, -0.1193, -0.2079)
C10: at (0.1462, -0.2310, -0.1276)
Cl11: at (0.2610, -0.3512, -0.1755)
C12: at (0.0749, -0.2478, -0.0098)
C13: at (-0.0167, -0.1504, 0.0283)
H14: at (0.0341, 0.0435, 0.2476)
H15: at (-0.1359, 0.0889, 0.2659)
H16: at (-0.0103, 0.1768, 0.3546)
H17: at (-0.2015, 0.0960, -0.0891)
H18: at (-0.1968, 0.0330, 0.0752)
H19: at (0.0190, 0.0638, -0.2314)
H20: at (0.1826, -0.1084, -0.2995)
H21: at (0.0910, -0.3357, 0.0509)
H22: at (-0.0727, -0.1634, 0.1200)

# C/C=N\C(=O)CCF

28.3 kJ/mol higher:
C1: at (-0.0752, 0.0341, 0.2120)
C2: at (-0.0829, -0.1049, 0.1558)
N3: at (-0.0800, -0.1416, 0.0381)
C4: at (-0.0633, -0.0497, -0.0731)
O5: at (-0.1528, 0.0239, -0.1077)
C6: at (0.0695, -0.0492, -0.1354)
C7: at (0.1144, 0.0889, -0.1757)
F8: at (0.1354, 0.1692, -0.0625)
H9: at (0.0022, 0.0368, 0.2912)
H10: at (-0.0464, 0.1065, 0.1317)
H11: at (-0.1670, 0.0639, 0.2548)
H12: at (-0.1002, -0.1843, 0.2258)
H13: at (0.1462, -0.0950, -0.0690)
H14: at (0.0644, -0.1147, -0.2232)
H15: at (0.0319, 0.1378, -0.2316)
H16: at (0.2038, 0.0938, -0.2321)

Relaxed:
C1: at (-0.0729, 0.0328, 0.2102)
C2: at (-0.0851, -0.1061, 0.1561)
N3: at (-0.0790, -0.1417, 0.0343)
C4: at (-0.0643, -0.0481, -0.0684)
O5: at (-0.1553, 0.0209, -0.1080)
C6: at (0.0719, -0.0495, -0.1351)
C7: at (0.1127, 0.0895, -0.1760)
F8: at (0.1343, 0.1653, -0.0611)
H9: at (0.0016, 0.0346, 0.2897)
H10: at (-0.0460, 0.1048, 0.1335)
H11: at (-0.1680, 0.0625, 0.2545)
H12: at (-0.1005, -0.1855, 0.2287)
H13: at (0.1463, -0.0938, -0.0692)
H14: at (0.0643, -0.1127, -0.2238)
H15: at (0.0340, 0.1381, -0.2330)
H16: at (0.2057, 0.0887, -0.2325)

# CS(=O)(=O)OCC(=O)NCCN

Relaxed:
C1: at (-0.2281, -0.2426, 0.1547)
S2: at (-0.2668, -0.1568, 0.0069)
O3: at (-0.1577, -0.1666, -0.0848)
O4: at (-0.3983, -0.1920, -0.0333)
O5: at (-0.2735, -0.0064, 0.0586)
C6: at (-0.1729, 0.0840, 0.0128)
C7: at (-0.0345, 0.0475, 0.0650)
O8: at (-0.0187, -0.0088, 0.1719)
N9: at (0.0665, 0.0895, -0.0135)
C10: at (0.2041, 0.0587, 0.0185)
C11: at (0.2952, 0.1429, -0.0686)
N12: at (0.2587, 0.1246, -0.2092)
H13: at (-0.1333, -0.2049, 0.1919)
H14: at (-0.2229, -0.3480, 0.1287)
H15: at (-0.3083, -0.2246, 0.2257)
H16: at (-0.2018, 0.1802, 0.0542)
H17: at (-0.1740, 0.0893, -0.0958)
H18: at (0.0491, 0.1125, -0.1101)
H19: at (0.2236, -0.0478, 0.0020)
H20: at (0.2214, 0.0788, 0.1239)
H21: at (0.3991, 0.1174, -0.0460)
H22: at (0.2806, 0.2482, -0.0441)
H23: at (0.3057, 0.1922, -0.2676)
H24: at (0.2872, 0.0330, -0.2415)

111.0 kJ/mol higher:
C1: at (-0.2281, -0.2426, 0.1547)
S2: at (-0.2668, -0.1568, 0.0069)
O3: at (-0.1577, -0.1666, -0.0848)
O4: at (-0.3983, -0.1920, -0.0333)
O5: at (-0.2735, -0.0064, 0.0586)
C6: at (-0.1729, 0.0840, 0.0128)
C7: at (-0.0345, 0.0475, 0.0650)
O8: at (-0.0207, -0.0019, 0.1591)
N9: at (0.0665, 0.0895, -0.0135)
C10: at (0.2041, 0.0587, 0.0185)
C11: at (0.2952, 0.1429, -0.0686)
N12: at (0.2587, 0.1246, -0.2092)
H13: at (-0.1333, -0.2049, 0.1919)
H14: at (-0.2229, -0.3480, 0.1287)
H15: at (-0.3083, -0.2246, 0.2257)
H16: at (-0.2018, 0.1802, 0.0542)
H17: at (-0.1740, 0.0893, -0.0958)
H18: at (0.0491, 0.1125, -0.1101)
H19: at (0.2236, -0.0478, 0.0020)
H20: at (0.2214, 0.0788, 0.1239)
H21: at (0.3991, 0.1174, -0.0460)
H22: at (0.2806, 0.2482, -0.0441)
H23: at (0.3057, 0.1922, -0.2676)
H24: at (0.2872, 0.0330, -0.2415)

# CC(=O)CC[C@H](O)[C@H](O)[Si](C)(C)C

Relaxed:
C1: at (-0.3531, 0.1904, -0.0419)
C2: at (-0.2468, 0.2103, 0.0625)
O3: at (-0.2677, 0.1866, 0.1801)
C4: at (-0.1108, 0.2563, 0.0161)
C5: at (-0.0172, 0.1367, -0.0072)
C6: at (-0.0083, 0.0420, 0.1124)
O7: at (0.0049, 0.1143, 0.2346)
C8: at (0.1125, -0.0500, 0.1059)
O9: at (0.2335, 0.0259, 0.1159)
Si10: at (0.1304, -0.1635, -0.0451)
C11: at (-0.0365, -0.2389, -0.0835)
C12: at (0.1969, -0.0694, -0.1919)
C13: at (0.2518, -0.2969, 0.0022)
H14: at (-0.3136, 0.1309, -0.1243)
H15: at (-0.3811, 0.2873, -0.0832)
H16: at (-0.4401, 0.1422, 0.0013)
H17: at (-0.1197, 0.3139, -0.0762)
H18: at (-0.0684, 0.3203, 0.0933)
H19: at (0.0823, 0.1750, -0.0299)
H20: at (-0.0508, 0.0798, -0.0943)
H21: at (-0.0982, -0.0204, 0.1168)
H22: at (-0.0815, 0.1525, 0.2544)
H23: at (0.1042, -0.1159, 0.1936)
H24: at (0.2240, 0.0814, 0.1940)
H25: at (-0.0776, -0.2904, 0.0035)
H26: at (-0.0278, -0.3121, -0.1640)
H27: at (-0.1090, -0.1637, -0.1150)
H28: at (0.2862, -0.0140, -0.1627)
H29: at (0.1250, 0.0016, -0.2326)
H30: at (0.2245, -0.1385, -0.2717)
H31: at (0.3472, -0.2526, 0.0309)
H32: at (0.2153, -0.3555, 0.0867)
H33: at (0.2697, -0.3653, -0.0808)

52.6 kJ/mol higher:
C1: at (-0.3531, 0.1904, -0.0419)
C2: at (-0.2447, 0.2127, 0.0508)
O3: at (-0.2677, 0.1866, 0.1801)
C4: at (-0.1108, 0.2563, 0.0161)
C5: at (-0.0172, 0.1367, -0.0072)
C6: at (-0.0083, 0.0420, 0.1124)
O7: at (0.0049, 0.1143, 0.2346)
C8: at (0.1125, -0.0500, 0.1059)
O9: at (0.2335, 0.0259, 0.1159)
Si10: at (0.1304, -0.1635, -0.0451)
C11: at (-0.0365, -0.2389, -0.0835)
C12: at (0.1969, -0.0694, -0.1919)
C13: at (0.2518, -0.2969, 0.0022)
H14: at (-0.3136, 0.1309, -0.1243)
H15: at (-0.3811, 0.2873, -0.0832)
H16: at (-0.4401, 0.1422, 0.0013)
H17: at (-0.1197, 0.3139, -0.0762)
H18: at (-0.0684, 0.3203, 0.0933)
H19: at (0.0823, 0.1750, -0.0299)
H20: at (-0.0508, 0.0798, -0.0943)
H21: at (-0.0982, -0.0204, 0.1168)
H22: at (-0.0815, 0.1525, 0.2544)
H23: at (0.1042, -0.1159, 0.1936)
H24: at (0.2240, 0.0814, 0.1940)
H25: at (-0.0776, -0.2904, 0.0035)
H26: at (-0.0278, -0.3121, -0.1640)
H27: at (-0.1090, -0.1637, -0.1150)
H28: at (0.2862, -0.0140, -0.1627)
H29: at (0.1250, 0.0016, -0.2326)
H30: at (0.2245, -0.1385, -0.2717)
H31: at (0.3472, -0.2526, 0.0309)
H32: at (0.2153, -0.3555, 0.0867)
H33: at (0.2697, -0.3653, -0.0808)